Geometry and vibrations of C=Cc1ccnc(Br)c1, C7H6BrN (computed, isolated molecules, Å, at the energy minimum)

15
C=Cc1ccnc(Br)c1
C 0.583 -1.989 0.390
C 2.085 -0.346 0.752
Br 3.824 0.173 1.297
C -0.078 0.273 -0.055
H -1.350 -1.459 -0.335
C -0.381 -1.093 -0.031
C 1.199 0.649 0.351
H -2.722 0.118 -0.924
N 1.817 -1.633 0.784
C -2.282 1.104 -0.882
H 0.373 -3.050 0.418
H -0.640 2.323 -0.460
H -2.906 1.933 -1.179
H 1.502 1.686 0.356
C -1.024 1.310 -0.482

Frequencies (harmonic, cm-1): 29, 153, 162, 205, 277, 321, 431, 452, 502, 568, 689, 713, 752, 848, 852, 899, 943, 988, 1002, 1016, 1049, 1103, 1152, 1240, 1260, 1314, 1336, 1400, 1462, 1503, 1585, 1633, 1684, 3159, 3166, 3187, 3209, 3213, 3252
Zero-point energy: 291 kJ/mol
Entropy at 298.15 K (vibrations below 60 cm^-1 counted as 60): 382.3 J/(mol K)
Rotational constants (GHz): 3.036, 0.561, 0.473